# Calculated enthalpies of isomers (isolated molecules, 298.15 K)

## C13H18N2O (±0.011 eV)

| isomer | enthalpy above the lowest of these (eV) |
| --- | --- |
| C=C[C@@H](N/C=C\N(C)C)Oc1ccccc1 | 0.000 |
| C=C[C@@H](N/C=C/N(C)C)Oc1ccccc1 | 0.085 |

## C13H14O4 (±0.012 eV)

| isomer | enthalpy above the lowest of these (eV) |
| --- | --- |
| C=CO[C@@H](/C=C/C(=O)OC)Oc1ccccc1 | 0.000 |
| C=CO[C@@H](/C=C\C(=O)OC)Oc1ccccc1 | 0.061 |

## C10H8 (±0.009 eV)

| isomer | enthalpy above the lowest of these (eV) |
| --- | --- |
| C#C\C=C/C=C/C=C\C#C | 0.000 |
| C#C/C=C/C=C\C=C\C#C | 0.087 |
| C#C/C=C/C=C/C=C/C#C | 0.020 |
| C#C\C=C/C=C/C=C/C#C | 0.010 |

## C9H16O3 (±0.02 eV)

| isomer | enthalpy above the lowest of these (eV) |
| --- | --- |
| CC(C)(C)[C@@H]1C[C@H](CO)OC1=O | 0.000 |
| CO[C@@H]1C[C@@H](C(C)(C)C)C(=O)O1 | 0.177 |

## C12H12N6O (±0.04 eV)

| isomer | enthalpy above the lowest of these (eV) |
| --- | --- |
| C=Cc1ccc(NN)cc1NC(=O)c1ncncn1 | 1.939 |
| COc1ccncc1N(C)c1cc2n[nH]nc2cn1 | 2.551 |
| CNc1nnncc1[C@@H](C)c1nc2cccnc2o1 | 2.287 |
| NN[C@@H]1NCc2ccccc2[C@H]1C#Cc1nnno1 | 5.511 |
| Cc1c[nH]cc1NC(=O)Nc1cc(C#N)cnc1N | 0.000 |
| O=C(Nc1cnccn1)[C@@H]1CCCc2nncnc21 | 1.256 |
| O=C(Nc1ccncc1)Nc1cnc2c(n1)CCN2 | 0.057 |
| C[C@@H](CNO)c1ccc2c(nnc3cncnc32)n1 | 3.065 |
| c1ccc(Cn2cncc2NCc2nnno2)cc1 | 3.172 |
| c1cnnc(OC/N=N/c2ccc3c(n2)NCC3)c1 | 3.370 |

## C12H13N3O (±0.03 eV)

| isomer | enthalpy above the lowest of these (eV) |
| --- | --- |
| CC(=O)Nc1ccc2ccc(CN)cc2n1 | 0.045 |
| CC(C)c1cccc2c(C(N)=O)ncnc12 | 0.000 |